# Tautomeric equilibria (calculated, isolated molecules, 298.15 K, ±3 kJ/mol)

tautomer A: tautomer B, ΔH (A to B) (kJ/mol), ΔG (A to B) (kJ/mol)
- COC(=O)CNC(=O)C(CBr)NC(C)=O: COC(O)=CN=C(O)C(CBr)NC(C)=O, 139, 140
- COC(=O)CNC(=O)C(CBr)NC(C)=O: C=C(O)NC(CBr)C(O)=NCC(=O)OC, 171, 174
- COC(=O)CNC(=O)C(CBr)NC(C)=O: C=C(O)NC(CBr)C(=O)NC=C(O)OC, 206, 205
- COC(=O)CNC(=O)C(CBr)NC(C)=O: C=C(O)NC(CBr)C(O)=NC=C(O)OC, 249, 252
- COC(=O)CNC(=O)C(CC(C)(C)C)C1CC1: COC(=O)CNC(O)=C(CC(C)(C)C)C1CC1, 100, 104
- COC(=O)CNC(=O)C(CC(C)(C)C)C1CC1: COC(O)=CNC(=O)C(CC(C)(C)C)C1CC1, 102, 106
- COC(=O)CNC(=O)C(CC(C)(C)C)C1CC1: COC(=O)CN=C(O)C(CC(C)(C)C)C1CC1, 57, 62
- COC(=O)CNC(=O)C(CC(C)(C)C)C1CC1: COC(O)=CN=C(O)C(CC(C)(C)C)C1CC1, 149, 150
- COC(=O)CNC(=O)C(CC(C)=O)C(=O)O: C=C(O)CC(C(=O)O)C(=O)NC=C(O)OC, 169, 167
- COC(=O)CNC(=O)C(CC(C)=O)C(=O)O: C=C(O)CC(C(=O)O)C(O)=NCC(=O)OC, 135, 135
- COC(=O)CNC(=O)C(CC(C)=O)C(=O)O: COC(=O)CNC(=O)C(C=C(C)O)C(=O)O, 66, 64
- COC(=O)CNC(=O)C(CC(C)=O)C(=O)O: COC(O)=CNC(O)=C(C=C(C)O)C(=O)O, 190, 190
- COC(=O)CNC(=O)C(CC(F)(F)F)SC: COC(O)=CNC(=O)C(CC(F)(F)F)SC, 96, 97
- COC(=O)CNC(=O)C(CC(F)(F)F)SC: COC(=O)CN=C(O)C(CC(F)(F)F)SC, 60, 60
- COC(=O)CNC(=O)C(CC(F)(F)F)SC: COC(=O)CNC(O)=C(CC(F)(F)F)SC, 83, 82
- COC(=O)CNC(=O)C(CC(F)(F)F)SC: COC(O)=CNC(O)=C(CC(F)(F)F)SC, 182, 182
- COC(=O)CNC(=O)C(CO)C(F)(F)F: COC(O)=CN=C(O)C(CO)C(F)(F)F, 146, 146
- COC(=O)CNC(=O)C(CO)C(F)(F)F: COC(=O)CNC(O)=C(CO)C(F)(F)F, 95, 93
- COC(=O)CNC(=O)C(CO)C(F)(F)F: COC(=O)CN=C(O)C(CO)C(F)(F)F, 68, 68
- COC(=O)CNC(=O)C(CO)C(F)(F)F: COC(O)=CNC(=O)C(CO)C(F)(F)F, 106, 103
- COC(=O)CNC(=O)C(CSC)C(C)C: COC(=O)CN=C(O)C(CSC)C(C)C, 54, 59
- COC(=O)CNC(=O)C(CSC)C(C)C: COC(O)=CNC(O)=C(CSC)C(C)C, 208, 209
- COC(=O)CNC(=O)C(CSC)C(C)C: COC(=O)CNC(O)=C(CSC)C(C)C, 107, 108
- COC(=O)CNC(=O)C(CSC)C(C)C: COC(O)=CNC(=O)C(CSC)C(C)C, 102, 104
- COC(CBr)C(=O)NCCl: COC(CBr)=C(O)NCCl, 88, 86
- COC(CBr)C(=O)NCCl: COC(CBr)C(O)=NCCl, 63, 65
- COC(CC(=O)O)C(=O)NCC=O: COC(CC(=O)O)C(O)=NC=CO, 71, 78
- COC(CC(=O)O)C(=O)NCC=O: COC(C=C(O)O)C(=O)NC=CO, 108, 112
- COC(CC(=O)O)C(=O)NCC=O: COC(CC(=O)O)C(O)=NCC=O, 75, 80
- COC(CC(=O)O)C(=O)NCC=O: COC(CC(=O)O)=C(O)NCC=O, 111, 112
- COC(CC1CC1)C(=O)NCC(C)=O: C=C(O)CNC(O)=C(CC1CC1)OC, 165, 169
- COC(CC1CC1)C(=O)NCC(C)=O: COC(CC1CC1)=C(O)NC=C(C)O, 145, 146
- COC(CC1CC1)C(=O)NCC(C)=O: C=C(O)CNC(=O)C(CC1CC1)OC, 39, 46
- COC(CC1CC1)C(=O)NCC(C)=O: COC(CC1CC1)C(O)=NCC(C)=O, 68, 71
- COC(CSC)C(=O)NCC(C)=O: COC(CSC)C(=O)NC=C(C)O, 43, 43
- COC(CSC)C(=O)NCC(C)=O: C=C(O)CN=C(O)C(CSC)OC, 115, 123
- COC(CSC)C(=O)NCC(C)=O: COC(CSC)=C(O)NCC(C)=O, 108, 110
- COC(CSC)C(=O)NCC(C)=O: C=C(O)CNC(O)=C(CSC)OC, 160, 164
- COCC(C#N)C(=O)NCC(F)(F)F: COCC(C#N)=C(O)NCC(F)(F)F, 57, 59
- COCC(C#N)C(=O)NCC(F)(F)F: COCC(C#N)C(O)=NCC(F)(F)F, 55, 56
- COCC(C(=O)NCC(=O)OC)[N+](=O)[O-]: COCC(=C(O)NC=C(O)OC)[N+](=O)[O-], 143, 147
- COCC(C(=O)NCC(=O)OC)[N+](=O)[O-]: COCC(C(O)=NCC(=O)OC)[N+](=O)[O-], 62, 66
- COCC(C(=O)NCC(=O)OC)[N+](=O)[O-]: COCC(=C(O)NCC(=O)OC)[N+](=O)[O-], 29, 33
- COCC(C(=O)NCC(=O)OC)[N+](=O)[O-]: COCC(C(=O)NCC(=O)OC)=[N+]([O-])O, 19, 25